## Electron affinities of radicals, computed (isolated molecules, 298.15 K, ±0.02 eV)

radical	anion	electron affinity (eV)
COC[CH]C(=O)N(C)Cc1ccc(OC)cc1	COC[CH-]C(=O)N(C)Cc1ccc(OC)cc1	1.993
C=CC1=C[N]C(C(=O)O)=N1	C=Cc1c[n-]c(C(=O)O)n1	3.471
C=Cc1c[nH]c(C([O])=O)n1	C=Cc1c[nH]c(C(=O)[O-])n1	3.966
[CH2]C(=O)Oc1ccc2ccc(OC)cc2n1	[CH2-]C(=O)Oc1ccc2ccc(OC)cc2n1	2.380
[CH2]C(=O)Nc1cccc(C#N)n1	[CH2-]C(=O)Nc1cccc(C#N)n1	2.424
CC(=O)[N]c1cccc(C#N)n1	CC(=O)[N-]c1cccc(C#N)n1	3.471
N[C](OC(F)(F)F)C(=O)O	N[C-](OC(F)(F)F)C(=O)O	1.772
NC(C(=O)[N]CCl)C1CC1	NC(C(=O)[N-]CCl)C1CC1	3.386
COc1ccc([O])[nH]1	COc1ccc([O-])[nH]1	1.145
COC1=CC=C(O)[N]1	COc1ccc(O)[n-]1	1.411